Calculated conformers (isolated molecules, atoms numbered as in the SMILES, hydrogens last, from a machine-learned potential, ±0.4 kJ/mol)

C=C[C@@H](N/C=C/[SiH3])C(=O)O

conformer  shape                                                                                           energy above the lowest (kJ/mol)
1          C1-C2-C3-N4 -112°; C2-C3-N4-C5 -171°; C3-N4-C5-C6 13°; C2-C3-C8-O9 -87°; C3-C8-O10-H21 -178°    0.00
2          C1-C2-C3-N4 -6°; C2-C3-N4-C5 -79°; C3-N4-C5-C6 -169°; C2-C3-C8-O9 -121°; C3-C8-O10-H21 -179°    1.20
3          C1-C2-C3-N4 126°; C2-C3-N4-C5 -176°; C3-N4-C5-C6 13°; C2-C3-C8-O9 -83°; C3-C8-O10-H21 -177°     1.81
4          C1-C2-C3-N4 0°; C2-C3-N4-C5 -86°; C3-N4-C5-C6 14°; C2-C3-C8-O9 60°; C3-C8-O10-H21 179°          2.37
5          C1-C2-C3-N4 -117°; C2-C3-N4-C5 -160°; C3-N4-C5-C6 -150°; C2-C3-C8-O9 -90°; C3-C8-O10-H21 -178°  5.83

C=C[C@@H](N/C=C\[SiH3])[S@@](C)=O

conformer  shape                                                                                                    energy above the lowest (kJ/mol)
1          C1-C2-C3-N4 133°; C2-C3-N4-C5 -60°; C3-N4-C5-C6 -152°; C2-C3-S8-C9 81°; hydrogen bond N4-H···O10 2.26 Å  0.00
2          C1-C2-C3-N4 11°; C2-C3-N4-C5 -109°; C3-N4-C5-C6 159°; C2-C3-S8-C9 -64°                                   1.20
3          C1-C2-C3-N4 124°; C2-C3-N4-C5 -68°; C3-N4-C5-C6 156°; C2-C3-S8-C9 170°; hydrogen bond N4-H···O10 2.29 Å  1.49
4          C1-C2-C3-N4 119°; C2-C3-N4-C5 37°; C3-N4-C5-C6 147°; C2-C3-S8-C9 78°                                     2.87
5          C1-C2-C3-N4 132°; C2-C3-N4-C5 -79°; C3-N4-C5-C6 -26°; C2-C3-S8-C9 170°; hydrogen bond N4-H···O10 2.25 Å  5.12

C=C[C@@H](N/C=C\[SiH3])[S@](C)=O

conformer  shape                                                                                                     energy above the lowest (kJ/mol)
1          C1-C2-C3-N4 144°; C2-C3-N4-C5 -62°; C3-N4-C5-C6 -153°; C2-C3-S8-C9 -56°; hydrogen bond N4-H···O10 2.21 Å  0.00
2          C1-C2-C3-N4 145°; C2-C3-N4-C5 -62°; C3-N4-C5-C6 -151°; C2-C3-S8-C9 -55°; hydrogen bond N4-H···O10 2.19 Å  0.01
3          C1-C2-C3-N4 -9°; C2-C3-N4-C5 -74°; C3-N4-C5-C6 -152°; C2-C3-S8-C9 -58°; hydrogen bond N4-H···O10 2.16 Å   2.04
4          C1-C2-C3-N4 -15°; C2-C3-N4-C5 -161°; C3-N4-C5-C6 161°; C2-C3-S8-C9 -75°                                   6.08

C=C[C@@H](N/C=C/[SiH3])[N+](=O)[O-]

conformer  shape                                                                     energy above the lowest (kJ/mol)
1          C1-C2-C3-N4 17°; C2-C3-N4-C5 -174°; C3-N4-C5-C6 11°; C2-C3-N8-O9 83°      0.00
2          C1-C2-C3-N4 131°; C2-C3-N4-C5 -178°; C3-N4-C5-C6 9°; C2-C3-N8-O9 97°      1.05
3          C1-C2-C3-N4 14°; C2-C3-N4-C5 -166°; C3-N4-C5-C6 -154°; C2-C3-N8-O9 76°    2.93
4          C1-C2-C3-N4 134°; C2-C3-N4-C5 -172°; C3-N4-C5-C6 -153°; C2-C3-N8-O9 -81°  6.42
5          C1-C2-C3-N4 5°; C2-C3-N4-C5 -97°; C3-N4-C5-C6 19°; C2-C3-N8-O9 64°        10.25

C=C[C@@H](N/C=C/[SiH3])c1ccccc1

conformer  shape                                                                     energy above the lowest (kJ/mol)
1          C1-C2-C3-N4 14°; C2-C3-N4-C5 -171°; C3-N4-C5-C6 8°; C2-C3-C8-C9 86°       0.00
2          C1-C2-C3-N4 -124°; C2-C3-N4-C5 -170°; C3-N4-C5-C6 -155°; C2-C3-C8-C9 83°  0.95
3          C1-C2-C3-N4 122°; C2-C3-N4-C5 -63°; C3-N4-C5-C6 -153°; C2-C3-C8-C9 102°   0.96
4          C1-C2-C3-N4 -2°; C2-C3-N4-C5 -70°; C3-N4-C5-C6 160°; C2-C3-C8-C9 -40°     1.50
5          C1-C2-C3-N4 -12°; C2-C3-N4-C5 178°; C3-N4-C5-C6 151°; C2-C3-C8-C9 -70°    2.21

C=C[C@@H](N/C=C\[SiH3])c1ccccc1

conformer  shape                                                                      energy above the lowest (kJ/mol)
1          C1-C2-C3-N4 -124°; C2-C3-N4-C5 -170°; C3-N4-C5-C6 -153°; C2-C3-C8-C9 -93°  0.00
2          C1-C2-C3-N4 118°; C2-C3-N4-C5 -177°; C3-N4-C5-C6 152°; C2-C3-C8-C9 -80°    0.94
3          C1-C2-C3-N4 122°; C2-C3-N4-C5 -63°; C3-N4-C5-C6 -152°; C2-C3-C8-C9 -78°    1.32
4          C1-C2-C3-N4 7°; C2-C3-N4-C5 -164°; C3-N4-C5-C6 -150°; C2-C3-C8-C9 -52°     2.51
5          C1-C2-C3-N4 118°; C2-C3-N4-C5 66°; C3-N4-C5-C6 -152°; C2-C3-C8-C9 19°      5.34